Computed effects of one substituent (gas phase, 298.15 K, ±0.6 kcal/mol)

**Bond dissociation enthalpy**

substituent,molecule,product,bond dissociation enthalpy (kcal/mol)
ethynyl,C#CCSCOC,C#C[CH]SCOC + [H],84.7
phenyl,COCSCc1ccccc1,COCS[CH]c1ccccc1 + [H],84.9
methoxycarbonyl,COCSCC(=O)OC,COCS[CH]C(=O)OC + [H],87.0
carboxy,COCSCC(=O)O,COCS[CH]C(=O)O + [H],87.6
acetamido,COCSCNC(C)=O,COCS[CH]NC(C)=O + [H],89.7
methylthio,COCSCSC,COCS[CH]SC + [H],89.7
hydroxy,COCSCO,COCS[CH]O + [H],91.2
nitro,COCSC[N+](=O)[O-],COCS[CH][N+](=O)[O-] + [H],92.5
cyclopropyl,COCSCC1CC1,COCS[CH]C1CC1 + [H],93.1
methylsulfonyl,COCSCS(C)(=O)=O,COCS[CH]S(C)(=O)=O + [H],93.2
methyl,CCSCOC,C[CH]SCOC + [H],93.8
benzyl,COCSCCc1ccccc1,COCS[CH]Cc1ccccc1 + [H],95.1

**Deprotonation enthalpy**

substituent,molecule,product,deprotonation enthalpy (kcal/mol)
trifluoromethyl,NC(=O)C(NC(=O)c1ccccc1)C(F)(F)F,NC(=O)C([N-]C(=O)c1ccccc1)C(F)(F)F,332.1
methylsulfonyl,CS(=O)(=O)C(NC(=O)c1ccccc1)C(N)=O,CS(=O)(=O)C([N-]C(=O)c1ccccc1)C(N)=O,332.5
formyl,NC(=O)C(C=O)NC(=O)c1ccccc1,NC(=O)C(C=O)[N-]C(=O)c1ccccc1,336.3
carbamoyl,NC(=O)C(NC(=O)c1ccccc1)C(N)=O,NC(=O)C([N-]C(=O)c1ccccc1)C(N)=O,337.3
ethynyl,C#CC(NC(=O)c1ccccc1)C(N)=O,C#CC([N-]C(=O)c1ccccc1)C(N)=O,337.4
hydroxymethyl,NC(=O)C(CO)NC(=O)c1ccccc1,NC(=O)C(CO)[N-]C(=O)c1ccccc1,339.0
hydroxy,NC(=O)C(O)NC(=O)c1ccccc1,NC(=O)C(O)[N-]C(=O)c1ccccc1,339.1
methylthio,CSC(NC(=O)c1ccccc1)C(N)=O,CSC([N-]C(=O)c1ccccc1)C(N)=O,339.7
methoxycarbonyl,COC(=O)C(NC(=O)c1ccccc1)C(N)=O,COC(=O)C([N-]C(=O)c1ccccc1)C(N)=O,340.1
aminomethyl,NCC(NC(=O)c1ccccc1)C(N)=O,NCC([N-]C(=O)c1ccccc1)C(N)=O,342.0
acetyl,CC(=O)C(NC(=O)c1ccccc1)C(N)=O,CC(=O)C([N-]C(=O)c1ccccc1)C(N)=O,342.2
dimethylamino,CN(C)C(NC(=O)c1ccccc1)C(N)=O,CN(C)C([N-]C(=O)c1ccccc1)C(N)=O,342.8